Geometry, calculated (gas phase, Å, at the energy minimum):

CC(C)c1noc2c1OC[C@]2(C#N)S(=O)(=O)N[C@]1(CN)CCN1, C13H19N5O4S:

42
C13H19N5O4S
C 0.8855 1.3046 -2.5875
S 0.8078 2.6590 -0.1148
H 1.7638 0.4863 4.5528
N -1.2701 4.0679 -2.7119
N 1.4427 1.3186 0.5509
C 1.4705 2.0665 3.0447
H 2.0935 -0.7801 2.5413
H -1.5889 -2.6933 -3.1028
H 0.7615 1.7286 -3.5803
O -0.1739 3.1955 0.7660
C -0.7547 3.1747 -2.1895
C -0.5794 -0.2316 -1.9284
H 1.9183 1.4043 -2.2677
C -0.9978 0.8728 -1.3001
O 1.8604 3.4512 -0.6639
H -0.1999 -3.3553 -0.4675
C -0.0968 2.0208 -1.5758
O -2.1262 0.6552 -0.6182
H -2.7857 -3.3977 -0.3820
H 3.2981 1.2572 4.0923
H -0.3544 0.1887 3.1988
H -2.7795 -4.4314 -1.8146
C -0.2638 -3.3446 -1.5564
H -3.7088 -2.9255 -1.8026
C -0.1634 0.3072 2.1309
O 0.5575 -0.1083 -2.6535
N -0.0944 -1.0195 1.5262
H -0.2340 -4.3746 -1.9087
N 2.3098 0.2080 2.4746
C -1.5620 -2.6736 -2.0094
H 0.6117 -2.8251 -1.9454
C -1.5364 -1.2316 -1.6113
C -2.7868 -3.3981 -1.4714
N -2.4537 -0.7008 -0.8250
H 0.0453 -0.9199 0.5280
H 2.0775 2.8798 2.6562
C 2.3066 0.9790 3.7451
H 0.6069 2.4687 3.5649
H -0.9808 -1.4934 1.6390
C 1.1811 0.9919 1.9791
H 2.4392 1.2642 0.3731
H -0.9463 0.9538 1.7248

Rotational constants (GHz): 0.335, 0.229, 0.165

CC(C)c1nocc1N(C)C, C8H14N2O:

25
C8H14N2O
H -0.7790 -3.1998 0.4066
C 0.4940 1.3167 0.9591
H -0.3119 -2.8129 -2.0531
H -1.5389 2.0411 0.9206
C -0.4538 -2.2201 0.7051
C -0.2220 -1.0658 0.0273
H -0.9120 1.6376 -0.6772
H -0.0319 1.8621 2.9840
H 1.6083 -1.1011 -2.0137
H -1.9187 -2.2022 -1.5955
H 1.2013 0.5509 -1.5139
C -0.6524 2.0728 0.2864
H -0.3766 3.1167 0.1399
H 1.0889 2.9743 2.1874
H -1.1502 -1.6396 -3.0852
H 1.3818 1.4057 0.3270
H 1.6555 1.4099 2.7936
C 0.8193 -0.3380 -2.0064
N 0.1476 -0.7306 2.2335
H 0.5738 -0.0775 -3.0343
C 0.1588 -0.1433 1.0640
C -0.9691 -1.9313 -2.0531
C 0.8254 1.9249 2.3158
N -0.3884 -0.8083 -1.3416
O -0.2495 -2.0422 2.0238

Rotational constants (GHz): 1.516, 0.962, 0.661

CC(C)c1nsc(C(C)(C)C/C=N/O)n1, C10H17N3OS:

32
C10H17N3OS
H 0.1714 -2.5995 2.4802
C 1.1551 -0.0373 2.5815
H 0.8220 -3.0459 0.8932
H 1.0948 -1.1331 -1.6210
H -0.5901 2.0609 -2.2495
H -1.7877 1.0148 -3.0210
C -0.3783 -0.5442 0.7301
C -1.8990 0.6269 -0.3184
H 3.1373 -3.4977 -2.6042
C -2.3972 1.8091 -1.0919
H -2.7841 3.0231 0.6680
N -2.6920 -0.3820 -0.0273
C 1.9201 -1.3637 -0.9505
N 2.7598 -2.2725 -1.2517
S -1.8030 -1.4957 0.8012
H 0.3858 -0.2320 3.3288
H -3.4552 1.6281 -1.2812
C -2.2392 3.0876 -0.2728
H -2.0306 2.7646 -2.9936
H 1.9129 -2.6336 2.2139
H 1.1146 1.0161 2.3094
C -1.6559 1.9156 -2.4228
C 0.9437 -0.9189 1.3467
N -0.5910 0.5764 0.0879
H -2.6216 3.9404 -0.8327
C 0.9566 -2.3899 1.7522
H 3.0232 -0.9011 0.7910
C 2.0711 -0.6263 0.3364
O 2.4390 -2.8495 -2.4906
H -1.1879 3.2645 -0.0497
H 2.0771 0.4457 0.1336
H 2.1282 -0.2511 3.0246

Rotational constants (GHz): 0.696, 0.351, 0.304

CC(C)c1nsc(C(C)(C)C/C=N\O)n1, C10H17N3OS:

32
C10H17N3OS
S 2.3722 0.1466 0.6641
N -0.7198 3.5746 -0.9203
H 1.3319 1.8410 2.6721
C -0.2378 1.0629 1.3964
O -1.2447 4.2888 0.1717
C 0.2490 -3.7524 -0.9329
H -1.4639 -0.5812 2.0997
H 0.8505 -1.3717 -3.3867
H 0.1381 -2.9778 -3.5712
H -0.3773 1.7391 -1.5597
C 1.2753 -1.5041 -0.6923
C 0.5627 2.2157 1.9946
H -0.7221 -3.3786 -0.6097
H 2.0138 -3.0200 -1.9219
H 1.0390 2.8175 1.2211
C 0.2908 -2.1538 -2.8749
C 1.0322 -2.6446 -1.6333
C -0.7860 2.3129 -0.7369
H 0.7828 -4.1222 -0.0586
N 2.4952 -1.1338 -0.3673
H -0.1005 2.8662 2.5624
H -1.9893 2.2536 1.0184
H -1.5917 0.8978 3.0696
N 0.2142 -0.8207 -0.1588
C 0.6581 0.1305 0.6232
H -0.1599 -0.1318 3.2071
H -0.6835 -1.7535 -2.5962
H 0.0877 -4.5865 -1.6151
H -1.1582 5.1962 -0.1273
C -0.9064 0.2569 2.5145
C -1.3367 1.5926 0.4516
H -1.9159 0.7399 0.0966

Rotational constants (GHz): 0.845, 0.330, 0.301

CC(C)c1nsc(N(C)[C@H]2Cc3nonc3[C@H]3CC[C@@H]23)c1Cl, C15H19ClN4OS:

41
C15H19ClN4OS
H -2.4156 -1.3511 1.2354
H 2.6346 2.9527 2.3619
H 2.0921 5.1580 3.3491
C -1.1643 -1.0548 -1.2884
C -1.4767 -1.8161 1.5573
C 0.9182 -2.8386 -2.0291
H -1.4604 -2.8398 1.1938
H -1.5965 -0.0788 -1.0599
S -1.4263 1.0388 2.3672
H -2.3764 -2.5643 -3.7165
O 1.6655 -3.4253 -3.9330
H -0.6600 -0.2157 -3.3411
H 1.9271 3.4379 0.0256
C 0.6607 2.2777 2.1204
C 1.6954 4.1248 0.8386
C 0.2218 -2.1333 -3.0491
C 0.0192 -1.3034 -0.3515
N -0.3028 -1.1089 1.0695
N 1.7989 -3.6217 -2.5817
N -0.5437 2.4063 2.6403
C 0.6754 -2.6675 -0.5685
C 1.3400 4.3704 3.3187
C -2.2814 -1.7531 -2.9996
H -3.2184 -1.9525 -0.9500
C -0.1728 0.1815 1.5454
H 0.0322 -3.4715 -0.2071
H 0.7682 -0.5518 -0.5998
H 0.3633 4.8281 3.1721
H -1.4533 -1.8377 2.6450
C 0.9159 1.0252 1.4979
C 1.6540 3.4027 2.1875
H 1.3277 3.8632 4.2817
Cl 2.4588 0.5856 0.8703
H -1.9410 -3.1191 -1.3239
C -2.2908 -2.1011 -1.4967
H -3.0035 -0.9738 -3.2342
H 0.7295 4.5878 0.6349
H 2.4543 4.9064 0.8524
C -0.8673 -1.1456 -2.8160
H 1.6085 -2.7195 -0.0113
N 0.6899 -2.5020 -4.2076

Rotational constants (GHz): 0.462, 0.142, 0.127

CC(C)c1nsc(N(C)[C@H]2Cc3nonc3[C@@H]3CC[C@H]32)c1Cl, C15H19ClN4OS:

41
C15H19ClN4OS
N 2.0004 2.2229 -0.7743
S 1.7048 0.7619 -1.4832
H -1.7724 -0.9071 0.5876
C -1.7595 0.2785 -1.5802
O -3.0324 -4.7357 0.5663
Cl 0.6786 0.6196 2.5664
H 0.1348 4.4283 0.5392
H -1.7819 0.7272 -2.5695
N -1.7925 -4.8808 -0.0079
N 0.6681 -1.3161 0.0506
H 1.1156 -3.0594 1.1391
H 0.7981 -1.6734 -2.0315
H -0.3283 -3.6701 -2.1800
H 2.1532 3.0568 2.3641
C 2.8781 4.3687 0.8267
H -1.6909 -1.7103 -2.3239
C -1.4413 -3.6882 -0.3881
H 0.5448 4.9335 2.1828
C -2.2439 -1.3370 -0.2998
C -1.2618 -1.1839 -1.4638
C -2.4829 -2.7726 -0.0426
H -0.2720 3.3912 1.9134
C 0.0979 -1.8302 -1.1976
C 0.4746 4.0764 1.5137
C 1.7064 2.1791 0.5097
H 2.4577 -2.4763 0.1196
H 2.5859 4.7227 -0.1603
C -0.1892 -3.3490 -1.1463
H -3.7553 -0.6387 -1.7277
C 1.1897 0.9304 0.9557
C -3.0956 -0.2353 -0.9614
C 1.8407 3.3997 1.3747
H -1.2534 0.9444 -0.8838
H 0.6553 -3.9154 -0.7634
H 2.9694 5.2271 1.4910
C 1.1079 0.0015 -0.0519
C 1.6194 -2.1747 0.7584
H -3.6484 0.4322 -0.3076
H 3.8538 3.8946 0.7348
N -3.4442 -3.4195 0.5429
H 2.0109 -1.6233 1.6082

Rotational constants (GHz): 0.515, 0.145, 0.143